Geometry (calculated, gas phase, Å, at the energy minimum)

COC(=O)[C@H](C)CC(=O)O, C6H10O4:

Rotational constants (GHz): 2.057, 0.890, 0.727

20
COC(=O)[C@H](C)CC(=O)O C6H10O4
C -3.091 0.275 -0.226
O -1.909 -0.407 0.207
C -0.779 0.296 0.056
O -0.744 1.419 -0.382
C 0.422 -0.472 0.557
C 0.515 -0.321 2.075
C 1.677 0.042 -0.121
C 1.654 -0.184 -1.606
O 0.821 -0.814 -2.204
O 2.707 0.394 -2.216
H -3.007 0.536 -1.277
H -3.238 1.182 0.355
H -3.905 -0.421 -0.065
H 0.266 -1.520 0.304
H 1.364 -0.886 2.457
H -0.387 -0.689 2.558
H 0.652 0.726 2.347
H 2.561 -0.458 0.279
H 1.804 1.110 0.057
H 2.619 0.193 -3.156

COC(=O)[C@H](C)CF, C5H9FO2:

Rotational constants (GHz): 2.841, 1.445, 1.181

17
COC(=O)[C@H](C)CF C5H9FO2
C -0.995 -1.736 -2.025
O -0.984 -0.550 -1.221
C -0.022 -0.522 -0.291
O 0.782 -1.405 -0.131
C -0.042 0.760 0.511
C 1.203 1.579 0.178
C -0.056 0.421 1.984
F -1.221 -0.265 2.297
H -1.109 -2.614 -1.396
H -1.841 -1.627 -2.692
H -0.068 -1.818 -2.587
H -0.944 1.316 0.262
H 1.229 1.831 -0.880
H 2.102 1.012 0.416
H 1.212 2.507 0.749
H -0.032 1.329 2.586
H 0.787 -0.219 2.237

COC(=O)[C@H](C)CS(C)(=O)=O, C6H12O4S:

Rotational constants (GHz): 1.600, 0.658, 0.566

23
COC(=O)[C@H](C)CS(C)(=O)=O C6H12O4S
C -3.002 0.259 -1.239
O -1.607 0.112 -1.534
C -0.857 -0.273 -0.501
O -1.300 -0.517 0.596
C 0.593 -0.419 -0.894
C 0.791 -1.778 -1.571
C 1.496 -0.300 0.322
S 1.450 1.324 1.089
C 0.585 1.087 2.608
O 0.657 2.184 0.254
O 2.802 1.686 1.407
H -3.140 1.018 -0.474
H -3.464 0.563 -2.170
H -3.415 -0.684 -0.891
H 0.823 0.376 -1.600
H 0.162 -1.860 -2.455
H 1.829 -1.897 -1.876
H 0.538 -2.588 -0.888
H 1.235 -1.034 1.083
H 2.539 -0.438 0.041
H 0.508 2.076 3.053
H 1.171 0.431 3.245
H -0.395 0.672 2.395

COC(=O)C[C@H](C)C(=O)OC, C7H12O4:

Rotational constants (GHz): 1.845, 0.656, 0.549

23
COC(=O)C[C@H](C)C(=O)OC C7H12O4
C 3.707 -0.993 0.625
O 2.360 -1.464 0.744
C 1.437 -0.493 0.766
O 1.702 0.681 0.701
C 0.049 -1.058 0.906
C -1.018 -0.012 0.650
C -2.419 -0.581 0.880
C -0.912 0.488 -0.772
O -0.406 -0.120 -1.682
O -1.499 1.683 -0.915
C -1.466 2.203 -2.248
H 3.969 -0.378 1.482
H 3.820 -0.406 -0.283
H 4.325 -1.882 0.587
H -0.048 -1.453 1.919
H -0.054 -1.897 0.220
H -0.863 0.845 1.305
H -2.519 -0.925 1.908
H -3.179 0.175 0.695
H -2.602 -1.427 0.218
H -1.977 1.527 -2.929
H -1.973 3.159 -2.201
H -0.437 2.328 -2.575

COC(=O)C[C@H](C)C(C)(C)C, C9H18O2:

Rotational constants (GHz): 2.263, 0.524, 0.506

29
COC(=O)C[C@H](C)C(C)(C)C C9H18O2
C 1.117 -3.501 2.643
O 0.541 -2.874 1.492
C 0.791 -1.556 1.394
O 1.426 -0.946 2.216
C 0.211 -0.986 0.125
C -0.019 0.521 0.211
C -1.166 0.791 1.183
C -0.208 1.175 -1.181
C -0.512 2.665 -1.008
C 1.087 1.058 -1.987
C -1.345 0.529 -1.973
H 2.198 -3.394 2.630
H 0.727 -3.052 3.552
H 0.834 -4.545 2.578
H 0.919 -1.243 -0.665
H -0.712 -1.521 -0.099
H 0.887 0.959 0.640
H -1.287 1.852 1.386
H -2.112 0.408 0.795
H -0.971 0.299 2.135
H 0.240 3.145 -0.380
H -1.489 2.830 -0.558
H -0.507 3.161 -1.979
H 0.991 1.598 -2.930
H 1.926 1.489 -1.437
H 1.334 0.025 -2.229
H -2.294 0.591 -1.439
H -1.470 1.042 -2.927
H -1.142 -0.520 -2.189

COC(=O)C[C@H](C)C(C)C, C8H16O2:

Rotational constants (GHz): 3.049, 0.591, 0.553

26
COC(=O)C[C@H](C)C(C)C C8H16O2
C -1.093 3.316 2.613
O -1.198 2.515 1.431
C -0.499 1.367 1.474
O 0.179 1.046 2.417
C -0.713 0.557 0.222
C 0.308 -0.562 0.050
C 1.676 0.019 -0.294
C -0.191 -1.609 -0.960
C 0.718 -2.833 -0.993
C -0.384 -1.058 -2.369
H -1.442 2.760 3.479
H -0.060 3.614 2.776
H -1.718 4.182 2.435
H -1.726 0.152 0.286
H -0.710 1.242 -0.627
H 0.394 -1.066 1.016
H 1.647 0.568 -1.236
H 1.999 0.706 0.487
H 2.432 -0.759 -0.379
H -1.171 -1.940 -0.597
H 1.687 -2.592 -1.432
H 0.889 -3.226 0.009
H 0.273 -3.624 -1.597
H 0.566 -0.735 -2.797
H -0.791 -1.829 -3.022
H -1.070 -0.211 -2.390